**Geometry (calculated, isolated molecules, Å, at the energy minimum)**

40
C15H23NO
H -2.4736 1.6722 -0.4866
H -0.5224 3.7948 -1.2507
H -2.5300 -1.6412 2.7328
C 0.3720 2.2064 -2.4290
H -0.8925 0.7265 -3.3447
N -1.0318 0.4410 -1.2986
C -1.8192 0.8406 -0.2437
C 1.2593 -1.4583 2.0877
H 2.5188 1.9471 -2.4466
H 0.6762 -3.7308 5.3014
C -0.6173 -2.4750 3.2017
H 0.3316 2.5844 -0.2905
H 2.3283 -1.4083 1.9359
C 0.3683 3.0223 -3.7185
H 1.2372 3.6799 -3.7585
H 1.2428 3.7759 -1.2234
C -1.4657 -1.5865 2.5427
C -0.8893 1.3280 -2.4304
O 1.6739 -3.2328 3.5516
H -1.3007 -1.5728 -0.8626
H 1.6361 0.6192 -3.2060
H -1.0368 -3.1962 3.8861
H 0.4968 -4.8914 3.9632
H -2.6988 0.7033 1.6164
C 1.6209 1.3316 -2.3787
H 0.3897 -1.1403 -1.0979
H -0.5265 3.6436 -3.7871
H 2.0506 -4.7451 4.8126
C -0.9858 -0.6384 1.6405
C 0.4023 -0.5868 1.4404
H -1.7643 1.9859 -2.4685
C 1.1829 -4.2001 4.4561
H 0.3978 2.3721 -4.5946
H 1.6679 0.7706 -1.4454
C 0.3538 3.1439 -1.2258
C 0.7530 -2.4156 2.9678
H 0.8106 0.1698 0.7830
C -0.6281 -0.9408 -1.4407
C -1.8938 0.3219 1.0016
H -0.6944 -1.2207 -2.4927
SMILES: COc1ccc(/C=C\N(C)CC(C)(C)C)cc1

17
C7H7NO2
H 1.4918 2.8874 -0.2280
O -0.1728 -3.7390 -0.0789
H 1.1486 0.3743 -2.0512
C 0.3802 -1.1943 -0.8203
C -0.2921 -1.4797 0.3573
H -1.2390 -0.7512 2.1278
H 0.5403 2.7489 -1.7011
H -0.7857 1.6253 1.5524
C 0.2186 1.1652 -0.2868
C 0.6299 0.1341 -1.1331
C 0.5182 2.5968 -0.6240
C -0.7174 -0.4848 1.2225
N -0.5639 -2.8800 0.6979
C -0.4567 0.8368 0.8895
H 0.6914 -1.9996 -1.4662
O -1.1646 -3.1042 1.7386
H -0.2268 3.2642 -0.1961
SMILES: Cc1ccc([N+](=O)[O-])cc1

36
C13H19NO3
C -0.4722 0.1554 1.3238
O 1.1780 -1.3823 2.1895
H -2.7691 1.4127 0.6373
C 3.6827 0.9134 -4.3405
O 1.1910 0.6943 2.9856
H -3.1270 -0.2995 0.3855
O 2.5354 0.0888 -4.3797
C -2.0581 -1.2489 2.7332
H -0.3324 1.1751 0.9503
H 4.4342 0.5132 -3.6575
H -1.6002 2.1751 2.7825
H -1.3964 -1.0927 -0.0299
H -0.9119 -1.7364 -2.1938
C -2.9558 0.4654 1.1444
H -3.8827 0.5604 1.7096
H 3.0907 1.1361 -1.9188
H 0.4500 -1.3272 -4.2141
C 1.4443 0.2846 -0.8566
C 0.7155 -0.1284 2.2512
H -2.7584 1.2060 3.6993
H 1.7575 0.7427 0.0710
C -0.0362 -1.1015 -2.1359
C 0.3132 -0.5183 -0.9123
H -1.0207 0.9882 3.9440
C -1.7888 1.1863 3.2011
C 1.8571 -0.0690 -3.2092
C 2.2164 0.5098 -2.0006
H -2.0979 -2.0427 1.9862
C -1.8124 0.1223 2.1037
C 0.7212 -0.8804 -3.2686
H -1.2797 -1.5007 3.4534
H 0.6838 -1.8040 1.4623
N -0.4659 -0.8110 0.2334
H 4.0800 0.9228 -5.3498
H 3.4269 1.9313 -4.0402
H -3.0123 -1.2408 3.2600
SMILES: COc1ccc(N[C@H](C(=O)O)C(C)(C)C)cc1

27
C11H11NO4
O 3.3398 4.1695 -1.4895
H -0.2601 2.7675 -1.4446
C 2.7179 1.9925 -0.0111
O -0.5722 -1.4012 1.0292
H 0.6051 -2.1536 -0.4912
C -0.4132 -2.0958 -0.1211
H 1.4289 -1.4912 1.5369
N 2.1674 3.8297 -1.5476
H -0.9495 0.7571 -0.1401
C -2.8484 -2.7248 -0.4545
C -3.3549 -2.0163 0.7739
H -1.1424 -3.2314 -1.6841
C 0.0717 1.1076 -0.1026
H -2.8668 -2.4081 1.6650
H 3.7338 2.3539 0.0015
O 1.3059 4.3982 -2.2007
C 0.4460 2.2266 -0.8352
H 0.3822 -0.4631 2.5193
C 2.3286 0.8727 0.7086
H -4.4292 -2.1564 0.8373
H 3.0611 0.3397 1.3008
C 1.0080 0.4264 0.6719
C -1.4106 -2.6938 -0.7865
O -3.6081 -3.3306 -1.1886
H -3.1144 -0.9549 0.7265
C 1.7637 2.6487 -0.7730
C 0.6095 -0.7689 1.4996
SMILES: CC(=O)/C=C\OCc1ccc([N+](=O)[O-])cc1

25
C11H12O2
C -0.0208 0.9208 -2.7652
H 2.1912 -0.3279 2.9234
C -0.2148 0.3769 -0.4170
H -3.9097 -0.2576 -1.2435
C -0.7932 0.5131 -1.6754
H -0.4955 1.0197 -3.7305
H -0.8194 0.0895 0.4283
C 1.1494 0.6492 -0.2399
C 1.5980 -0.3995 2.0198
H 0.3478 -1.7799 0.9241
C 1.3216 1.2057 -2.5830
H -2.5586 -1.0362 -0.3852
H -0.4430 -1.0836 3.8310
O -1.7151 -1.1818 2.2835
H -2.9423 0.6675 -0.0733
C 1.9078 1.0833 -1.3265
H 2.5940 1.2460 1.2565
C 0.6358 -1.5528 1.9476
H 1.9157 1.5329 -3.4246
C 1.8087 0.5220 1.0693
H 2.9552 1.3150 -1.1890
O -2.1040 0.2786 -1.9344
C -0.6040 -1.2568 2.7521
C -2.9148 -0.1107 -0.8373
H 1.1100 -2.4336 2.3893
SMILES: COc1cccc(/C=C\CC=O)c1

26
C11H13NS
C 0.0277 -1.2372 1.3142
C -0.2682 -0.9847 -0.0270
H -1.3508 1.6105 -3.2217
S -2.5206 -0.3120 -2.6843
H 2.7571 2.2374 1.8400
C -1.2152 -1.8988 -0.7530
H 2.1423 0.2823 4.1141
C 1.1851 0.8957 0.1777
H -3.2960 -2.0085 -1.3162
H 0.7818 1.3417 -2.2908
H -1.7019 1.6090 -1.4976
H -0.4234 -2.0981 1.7964
C 2.5855 1.1326 3.6168
H 0.3304 -0.3026 -2.7180
H 1.6780 1.7636 -0.2426
C 0.0978 0.5271 -2.0470
N 0.8338 -0.5068 2.0778
H -1.4299 -2.7460 -0.0987
C -1.3337 0.9962 -2.3216
C -2.5423 -1.2412 -1.1390
C 1.4131 0.5603 1.5123
H -0.7483 -2.3016 -1.6545
C 0.3388 0.1292 -0.6168
H -2.9039 -0.6033 -0.3311
C 2.3097 1.3840 2.3349
H 3.2529 1.7711 4.1755
SMILES: C=Cc1cc2c(cn1)CCSCC2